**Calculated conformers (isolated molecules, atoms numbered as in the SMILES, hydrogens last, from a machine-learned potential, ±0.1 kcal/mol)**

**C/N=C(/CCC#N)C(=O)OC**

| conformer | shape | relative energy (kcal/mol) |
| --- | --- | --- |
| 1 | N2-C3-C4-C5 3°; C3-C4-C5-C6 180°; N2-C3-C8-O9 -35°; C3-C8-O10-C11 179° | 0.00 |
| 2 | N2-C3-C4-C5 -10°; C3-C4-C5-C6 -68°; N2-C3-C8-O9 38°; C3-C8-O10-C11 -180° | 0.62 |
| 3 | N2-C3-C4-C5 106°; C3-C4-C5-C6 66°; N2-C3-C8-O9 -38°; C3-C8-O10-C11 174° | 0.66 |
| 4 | N2-C3-C4-C5 -87°; C3-C4-C5-C6 -180°; N2-C3-C8-O9 -39°; C3-C8-O10-C11 179° | 1.41 |

**C/N=C(\CCC#N)C(=O)OC**

| conformer | shape | relative energy (kcal/mol) |
| --- | --- | --- |
| 1 | N2-C3-C4-C5 99°; C3-C4-C5-C6 -64°; N2-C3-C8-O9 -174°; C3-C8-O10-C11 -179° | 0.00 |
| 2 | N2-C3-C4-C5 -105°; C3-C4-C5-C6 64°; N2-C3-C8-O9 176°; C3-C8-O10-C11 180° | 0.25 |
| 3 | N2-C3-C4-C5 -105°; C3-C4-C5-C6 64°; N2-C3-C8-O9 175°; C3-C8-O10-C11 179° | 0.31 |
| 4 | N2-C3-C4-C5 92°; C3-C4-C5-C6 -178°; N2-C3-C8-O9 -165°; C3-C8-O10-C11 -179° | 0.89 |
| 5 | N2-C3-C4-C5 -98°; C3-C4-C5-C6 178°; N2-C3-C8-O9 169°; C3-C8-O10-C11 178° | 0.96 |

**C/N=C(/CCC#N)C(C)(C)C**

| conformer | shape | relative energy (kcal/mol) |
| --- | --- | --- |
| 1 | N2-C3-C4-C5 0°; C3-C4-C5-C6 179°; N2-C3-C8-C9 166° | 0.00 |
| 2 | N2-C3-C4-C5 7°; C3-C4-C5-C6 67°; N2-C3-C8-C9 -80° | 0.45 |
| 3 | N2-C3-C4-C5 -64°; C3-C4-C5-C6 -63°; N2-C3-C8-C9 173° | 1.63 |
| 4 | N2-C3-C4-C5 -93°; C3-C4-C5-C6 -180°; N2-C3-C8-C9 -171° | 2.57 |
| 5 | N2-C3-C4-C5 -102°; C3-C4-C5-C6 53°; N2-C3-C8-C9 -164° | 3.24 |

**C/N=C(\CCC#N)C(C)=O**

| conformer | shape | relative energy (kcal/mol) |
| --- | --- | --- |
| 1 | N2-C3-C4-C5 -106°; C3-C4-C5-C6 63°; N2-C3-C8-C9 0° | 0.00 |
| 2 | N2-C3-C4-C5 -107°; C3-C4-C5-C6 63°; N2-C3-C8-C9 0° | 0.05 |
| 3 | N2-C3-C4-C5 -98°; C3-C4-C5-C6 178°; N2-C3-C8-C9 -4° | 1.03 |
| 4 | N2-C3-C4-C5 -99°; C3-C4-C5-C6 177°; N2-C3-C8-C9 -5° | 1.07 |

**C/N=C(/CCC#N)COC**

| conformer | shape | relative energy (kcal/mol) |
| --- | --- | --- |
| 1 | N2-C3-C4-C5 21°; C3-C4-C5-C6 67°; N2-C3-C8-O9 -133°; C3-C8-O9-C10 68° | 0.00 |
| 2 | N2-C3-C4-C5 0°; C3-C4-C5-C6 -180°; N2-C3-C8-O9 -66°; C3-C8-O9-C10 180° | 0.29 |
| 3 | N2-C3-C4-C5 -2°; C3-C4-C5-C6 179°; N2-C3-C8-O9 -157°; C3-C8-O9-C10 80° | 0.29 |
| 4 | N2-C3-C4-C5 4°; C3-C4-C5-C6 -179°; N2-C3-C8-O9 150°; C3-C8-O9-C10 -77° | 0.32 |
| 5 | N2-C3-C4-C5 -113°; C3-C4-C5-C6 53°; N2-C3-C8-O9 -170°; C3-C8-O9-C10 -180° | 0.62 |

**C/N=C(\CCC#N)COC**

| conformer | shape | relative energy (kcal/mol) |
| --- | --- | --- |
| 1 | N2-C3-C4-C5 -90°; C3-C4-C5-C6 180°; N2-C3-C8-O9 139°; C3-C8-O9-C10 177° | 0.00 |
| 2 | N2-C3-C4-C5 -117°; C3-C4-C5-C6 62°; N2-C3-C8-O9 -148°; C3-C8-O9-C10 179° | 0.22 |
| 3 | N2-C3-C4-C5 104°; C3-C4-C5-C6 -61°; N2-C3-C8-O9 -121°; C3-C8-O9-C10 75° | 0.29 |
| 4 | N2-C3-C4-C5 -127°; C3-C4-C5-C6 60°; N2-C3-C8-O9 -141°; C3-C8-O9-C10 74° | 0.37 |
| 5 | N2-C3-C4-C5 -118°; C3-C4-C5-C6 180°; N2-C3-C8-O9 -148°; C3-C8-O9-C10 -180° | 0.85 |